Geometry and vibrations of O/N=C/[C@@H]1C[C@H]2C[C@H](Oc3cccnc3)N[C@@H]2CCN1, C14H20N4O2 (calculated, gas phase, Å, at the energy minimum)

Vibrational wavenumbers, cm⁻¹: 20, 42, 50, 59, 100, 131, 140, 157, 164, 214, 229, 262, 291, 313, 336, 363, 370, 378, 394, 419, 439, 463, 474, 525, 532, 544, 567, 615, 636, 675, 708, 721, 776, 787, 817, 829, 851, 865, 894, 910, 926, 932, 944, 946, 971, 983, 992, 994, 1018, 1032, 1059, 1062, 1070, 1086, 1108, 1122, 1127, 1137, 1164, 1185, 1197, 1211, 1220, 1223, 1260, 1270, 1279, 1282, 1287, 1297, 1323, 1327, 1355, 1357, 1367, 1370, 1380, 1386, 1398, 1404, 1409, 1413, 1445, 1457, 1470, 1486, 1487, 1493, 1500, 1518, 1521, 1618, 1636, 1708, 2928, 2942, 2980, 3019, 3020, 3048, 3062, 3068, 3073, 3080, 3085, 3120, 3122, 3179, 3196, 3199, 3210, 3544, 3578, 3843
Zero-point energy: 213.8 kcal/mol
Entropy at 298.15 K (vibrations below 60 cm^-1 counted as 60): 561.1 J/(mol K)
Rotational constants (GHz): 0.702, 0.142, 0.134

40
O/N=C/[C@@H]1C[C@H]2C[C@H](Oc3cccnc3)N[C@@H]2CCN1
H 1.670 6.511 -1.345
C -0.583 -1.727 1.129
C 0.522 -0.712 1.379
C 2.199 -5.382 -0.753
N -0.683 2.742 -0.963
H -2.532 2.488 -1.862
H -1.860 0.221 -1.355
H 0.787 1.918 1.973
H -3.296 0.627 -0.410
H 2.899 -6.197 -0.881
N -1.766 -0.937 1.161
C 1.404 -4.953 -1.813
H 1.708 1.813 0.477
C 0.809 4.208 0.307
H 1.440 4.412 1.168
N 2.151 -4.830 0.456
H -0.632 -2.546 1.848
H -0.883 3.242 1.066
C 0.039 0.478 0.550
H -1.781 1.119 1.545
H -0.124 -3.541 -2.392
H -2.544 -1.371 0.686
O -0.438 -2.316 -0.189
C -2.077 2.313 -0.888
O 1.741 6.024 -0.521
H 1.501 -1.079 1.077
H -0.610 3.576 -1.528
C -1.485 0.443 0.733
H -2.636 2.915 -0.156
C -0.089 3.009 0.338
C 0.519 -3.912 -1.607
H 0.550 -0.466 2.442
H 0.239 0.259 -0.500
C 0.696 1.805 0.889
H 1.305 -3.392 1.648
C 1.299 -3.818 0.655
N 0.835 4.971 -0.708
H 1.479 -5.430 -2.779
C 0.455 -3.326 -0.343
C -2.230 0.839 -0.534